**Computed deprotonation enthalpies of CC(=O)C(NN)C(=O)O (gas phase, 298.15 K, from a machine-learned potential, ±2 kJ/mol)**

ion formed: atom, deprotonation enthalpy (kJ/mol)
- CC(=O)[C-](NN)C(=O)O: C, 1366.1
- CC(=O)C(NN)C(=O)[O-]: O, 1384.4